Calculated positions (Å) and forces (kcal/mol/Å, ±0.2), one bond to hydrogen stretched or pressed. Atoms in the order of the SMILES, hydrogens last

molecule                     bond     relaxed length (Å)  length (Å)  force on H, away from its neighbour (kcal/mol/Å)  energy above the relaxed shape (kcal/mol)
CC(=O)CCC(=O)/C=C(\O)C1CCC1  C13–H27  1.089               1.197       -60.0                                             3.6
CCC[C@H](C=O)CCO             C3–H15   1.095               1.424       -98.4                                             22.0

**CC(=O)CCC(=O)/C=C(\O)C1CCC1**

30
positions, forces
C -4.278 1.374 -2.020 0.1 0.2 -0.1
C -3.160 1.970 -1.213 0.2 0.3 0.2
O -3.243 2.145 -0.017 -0.2 -0.1 0.1
C -1.909 2.368 -1.974 0.0 -0.4 0.1
C -0.670 2.243 -1.111 -0.2 0.2 -0.3
C -0.389 0.805 -0.746 -0.3 0.1 -0.1
O -1.112 -0.098 -1.194 0.0 0.0 0.1
C 0.729 0.531 0.120 0.3 -0.9 0.3
C 1.030 -0.745 0.494 0.3 1.0 -0.1
O 0.323 -1.787 0.079 -0.7 -0.4 -0.5
C 2.160 -1.095 1.390 0.2 0.3 0.0
C 1.867 -1.977 2.632 1.6 1.3 1.1
C 3.211 -2.693 2.384 39.7 23.4 27.2
C 3.150 -2.195 0.926 2.4 1.7 1.4
H -4.491 1.994 -2.892 0.0 -0.1 0.1
H -5.167 1.263 -1.408 -0.2 0.1 0.1
H -3.952 0.399 -2.383 0.0 -0.2 -0.1
H -1.822 1.761 -2.874 0.1 0.0 0.0
H -2.045 3.405 -2.291 0.0 0.1 -0.1
H -0.794 2.805 -0.184 0.0 0.0 -0.1
H 0.210 2.646 -1.616 0.0 0.0 0.0
H 1.330 1.347 0.490 0.1 0.1 0.1
H -0.394 -1.417 -0.498 0.2 -0.2 0.2
H 2.694 -0.190 1.676 -0.2 -0.3 0.0
H 1.025 -2.637 2.430 0.2 -0.3 0.0
H 1.714 -1.465 3.579 -0.2 -0.2 -0.3
H 4.102 -2.168 2.987 -44.6 -26.4 -30.2
H 3.252 -3.767 2.553 1.8 1.6 1.1
H 4.071 -1.865 0.450 -0.6 -0.2 -0.1
H 2.640 -2.910 0.285 -0.3 -0.8 -0.1

**CCC[C@H](C=O)CCO**

23
positions, forces
C -2.693 1.373 1.197 -0.5 0.6 0.0
C -1.269 1.065 0.760 -2.0 -5.7 7.9
C -1.093 -0.406 0.404 -19.1 -40.8 59.9
C 0.340 -0.785 0.000 -3.2 -4.7 6.4
C 1.222 -0.638 1.214 1.4 -0.5 2.3
O 2.239 0.013 1.274 -0.2 0.4 -0.9
C 0.860 -0.009 -1.205 -0.8 2.0 -0.4
C 1.910 -0.771 -2.000 -0.4 -1.5 0.5
O 2.964 -1.275 -1.200 -0.6 0.5 -0.2
H -2.962 0.792 2.079 0.6 -0.1 -0.4
H -2.817 2.427 1.440 0.2 0.4 -0.3
H -3.403 1.124 0.408 -0.1 0.0 -0.1
H -1.005 1.685 -0.098 0.2 -1.5 -1.6
H -0.572 1.337 1.558 -0.2 0.0 -0.4
H -1.490 -1.203 1.515 27.0 54.8 -77.2
H -1.765 -0.666 -0.416 -2.3 -4.5 5.6
H 0.344 -1.858 -0.228 0.0 0.2 -0.1
H 0.859 -1.172 2.112 -0.3 0.0 -0.9
H 1.275 0.944 -0.871 -0.3 -0.3 0.0
H 0.030 0.220 -1.877 0.2 0.2 -0.2
H 2.301 -0.130 -2.794 -0.1 0.5 -0.2
H 1.454 -1.642 -2.473 0.3 0.2 0.1
H 3.180 -0.608 -0.541 0.2 -0.2 0.0